Conformers, computed (gas phase, atoms numbered as in the SMILES, hydrogens last, ±0.1 kcal/mol)

**C=C(C)[SiH2]Cc1cccs1**

conformer,shape,energy above the lowest (kcal/mol)
1,C1-C2-Si4-C5 -104°; C2-Si4-C5-C6 -49°; Si4-C5-C6-C7 104°,0.00
2,C1-C2-Si4-C5 -105°; C2-Si4-C5-C6 -53°; Si4-C5-C6-C7 -68°,0.09
3,C1-C2-Si4-C5 118°; C2-Si4-C5-C6 -58°; Si4-C5-C6-C7 -82°,0.46
4,C1-C2-Si4-C5 117°; C2-Si4-C5-C6 -61°; Si4-C5-C6-C7 87°,0.70
5,C1-C2-Si4-C5 117°; C2-Si4-C5-C6 178°; Si4-C5-C6-C7 82°,1.11

**CN(/C=C/CO)C[SiH3]**

conformer,shape,energy above the lowest (kcal/mol)
1,C1-N2-C3-C4 -8°; C3-C4-C5-O6 -117°; C4-C5-O6-H16 48°; C1-N2-C7-Si8 -68°,0.00
2,C1-N2-C3-C4 7°; C3-C4-C5-O6 -110°; C4-C5-O6-H16 47°; C1-N2-C7-Si8 68°,0.08
3,C1-N2-C3-C4 149°; C3-C4-C5-O6 -111°; C4-C5-O6-H16 47°; C1-N2-C7-Si8 132°,0.11
4,C1-N2-C3-C4 150°; C3-C4-C5-O6 117°; C4-C5-O6-H16 -47°; C1-N2-C7-Si8 132°,0.12

**CN(/C=C\CO)C[SiH3]**

conformer,shape,energy above the lowest (kcal/mol)
1,C1-N2-C3-C4 121°; C3-C4-C5-O6 -14°; C4-C5-O6-H16 21°; C1-N2-C7-Si8 179°,0.00
2,C1-N2-C3-C4 -155°; C3-C4-C5-O6 30°; C4-C5-O6-H16 -25°; C1-N2-C7-Si8 64°,1.17
3,C1-N2-C3-C4 9°; C3-C4-C5-O6 73°; C4-C5-O6-H16 37°; C1-N2-C7-Si8 76°,1.32
4,C1-N2-C3-C4 161°; C3-C4-C5-O6 -35°; C4-C5-O6-H16 28°; C1-N2-C7-Si8 69°,2.12

**CN(CN[C@@]12CCCC[C@@H]1c1n[nH]nc1SCC2)C1CC1**

conformer,shape,energy above the lowest (kcal/mol)
1,C1-N2-C3-N4 69°; N2-C3-N4-C5 -180°; C3-N4-C5-C6 70°; C1-N2-C19-C20 -84°; N4 on C5 equatorial; C18 on C5 axial; C11 on C10 equatorial,0.00
2,C1-N2-C3-N4 69°; N2-C3-N4-C5 59°; C3-N4-C5-C6 -76°; C1-N2-C19-C20 -84°; N4 on C5 equatorial; C18 on C5 axial; C11 on C10 equatorial,0.96
3,C1-N2-C3-N4 -69°; N2-C3-N4-C5 174°; C3-N4-C5-C6 45°; C1-N2-C19-C20 85°; N4 on C5 axial; C18 on C5 equatorial; C11 on C10 axial,0.97
4,C1-N2-C3-N4 -168°; N2-C3-N4-C5 -175°; C3-N4-C5-C6 55°; C1-N2-C19-C20 147°,3.26
5,C1-N2-C3-N4 -71°; N2-C3-N4-C5 -164°; C3-N4-C5-C6 -157°; C1-N2-C19-C20 153°,4.17

**O=C1C[C@@H](C(F)(F)F)CN1Cl**

conformer,shape,energy above the lowest (kcal/mol)
1,C3-C4-C5-F6 57°,0.00
2,C3-C4-C5-F6 179°,0.62

**CC(=O)OB(O)C1(Cl)CCCC1**

conformer,shape,energy above the lowest (kcal/mol)
1,C1-C2-O4-B5 -177°; C2-O4-B5-O6 -4°; O4-B5-O6-H16 3°; O4-B5-C7-Cl8 -74°; hydrogen bond O6-H···O3 1.87 Å,0.00
2,C1-C2-O4-B5 178°; C2-O4-B5-O6 0°; O4-B5-O6-H16 1°; O4-B5-C7-Cl8 15°; hydrogen bond O6-H···O3 1.86 Å,0.58
3,C1-C2-O4-B5 -142°; C2-O4-B5-O6 -153°; O4-B5-O6-H16 6°; O4-B5-C7-Cl8 31°,3.95